# Oxime formation with NO by substituent, calculated (gas phase, 298.15 K, ±0.04 eV)

| substituent | molecule | product | reaction enthalpy (eV) |
| --- | --- | --- | --- |
| nitro | CC(C)(C)CC(=O)c1cccc([N+](=O)[O-])c1 | CC(C)(C)CC(=NO)c1cccc([N+](=O)[O-])c1 + O | -0.485 |
| trifluoromethyl | CC(C)(C)CC(=O)c1cccc(C(F)(F)F)c1 | CC(C)(C)CC(=NO)c1cccc(C(F)(F)F)c1 + O | -0.474 |
| bromo | CC(C)(C)CC(=O)c1cccc(Br)c1 | CC(C)(C)CC(=NO)c1cccc(Br)c1 + O | -0.470 |
| carboxy | CC(C)(C)CC(=O)c1cccc(C(=O)O)c1 | CC(C)(C)CC(=NO)c1cccc(C(=O)O)c1 + O | -0.467 |
| ethynyl | C#Cc1cccc(C(=O)CC(C)(C)C)c1 | C#Cc1cccc(C(CC(C)(C)C)=NO)c1 + O | -0.463 |
| fluoro | CC(C)(C)CC(=O)c1cccc(F)c1 | CC(C)(C)CC(=NO)c1cccc(F)c1 + O | -0.461 |
| vinyl | C=Cc1cccc(C(=O)CC(C)(C)C)c1 | C=Cc1cccc(C(CC(C)(C)C)=NO)c1 + O | -0.455 |
| tert-butyl | CC(C)(C)CC(=O)c1cccc(C(C)(C)C)c1 | CC(C)(C)CC(=NO)c1cccc(C(C)(C)C)c1 + O | -0.452 |
| acetamido | CC(=O)Nc1cccc(C(=O)CC(C)(C)C)c1 | CC(=O)Nc1cccc(C(CC(C)(C)C)=NO)c1 + O | -0.452 |
| H | CC(C)(C)CC(=O)c1ccccc1 | CC(C)(C)CC(=NO)c1ccccc1 + O | -0.452 |
| methylthio | CSc1cccc(C(=O)CC(C)(C)C)c1 | CSc1cccc(C(CC(C)(C)C)=NO)c1 + O | -0.450 |
| aminomethyl | CC(C)(C)CC(=O)c1cccc(CN)c1 | CC(C)(C)CC(=NO)c1cccc(CN)c1 + O | -0.448 |
| amino | CC(C)(C)CC(=O)c1cccc(N)c1 | CC(C)(C)CC(=NO)c1cccc(N)c1 + O | -0.445 |
| cyclopropyl | CC(C)(C)CC(=O)c1cccc(C2CC2)c1 | CC(C)(C)CC(=NO)c1cccc(C2CC2)c1 + O | -0.440 |
| dimethylamino | CN(C)c1cccc(C(=O)CC(C)(C)C)c1 | CN(C)c1cccc(C(CC(C)(C)C)=NO)c1 + O | -0.438 |
| acetoxy | CC(=O)Oc1cccc(C(=O)CC(C)(C)C)c1 | CC(=O)Oc1cccc(C(CC(C)(C)C)=NO)c1 + O | -0.405 |
| cyano | CC(C)(C)CC(=O)c1cccc(C#N)c1 | CC(C)(C)CC(=NO)c1cccc(C#N)c1 + O | -0.399 |
| isopropyl | CC(C)c1cccc(C(=O)CC(C)(C)C)c1 | CC(C)c1cccc(C(CC(C)(C)C)=NO)c1 + O | -0.382 |
| methyl | Cc1cccc(C(=O)CC(C)(C)C)c1 | Cc1cccc(C(CC(C)(C)C)=NO)c1 + O | -0.372 |
| methoxy | COc1cccc(C(=O)CC(C)(C)C)c1 | COc1cccc(C(CC(C)(C)C)=NO)c1 + O | -0.343 |